Bond lengths and angles, calculated (isolated molecules, atoms numbered as in the SMILES, hydrogens last)

**O=C(O)[C@@H]1O[C@H]1c1ccc([N+](=O)[O-])cc1**

bond: length (Å)
O1=C2: 1.199
C2-O3: 1.345
C2-C4: 1.495
C4-O5: 1.418
O5-C6: 1.418
C6-C7: 1.483
C7:C8: 1.394
C8:C9: 1.387
C9:C10: 1.386
C10-N11: 1.469
N11=O12: 1.222
N11-O13: 1.222
C10:C14: 1.386
C14:C15: 1.388
C6-C4: 1.477
C15:C7: 1.394

angle: value (degrees)
O1-C2-O3: 124.3
O1-C2-C4: 125.0
O3-C2-C4: 110.7
C2-C4-O5: 115.2
C2-C4-C6: 117.8
O5-C4-C6: 58.6
C4-O5-C6: 62.7
O5-C6-C7: 117.3
O5-C6-C4: 58.6
C7-C6-C4: 120.6
C6-C7-C8: 120.7
C6-C7-C15: 119.4
C8-C7-C15: 119.9
C7-C8-C9: 120.2

**O=C(O)[C@@H]1O[C@@H]1c1ccco1**

bond: length (Å)
O1=C2: 1.199
C2-O3: 1.347
C2-C4: 1.492
C4-O5: 1.414
O5-C6: 1.420
C6-C7: 1.467
C7:C8: 1.357
C8:C9: 1.431
C9:C10: 1.355
C10:O11: 1.359
C6-C4: 1.482
O11:C7: 1.364

angle: value (degrees)
O1-C2-O3: 123.9
O1-C2-C4: 126.2
O3-C2-C4: 109.8
C2-C4-O5: 116.5
C2-C4-C6: 120.3
O5-C4-C6: 58.7
C4-O5-C6: 63.1
O5-C6-C7: 117.2
O5-C6-C4: 58.3
C7-C6-C4: 124.2
C6-C7-C8: 134.5
C6-C7-O11: 114.7
C8-C7-O11: 110.7
C7-C8-C9: 105.8

**O=C(O)C[C@@H]1O[C@@H]1[C@H]1CO1**

bond: length (Å)
O1=C2: 1.205
C2-O3: 1.345
C2-C4: 1.501
C4-C5: 1.501
C5-O6: 1.431
O6-C7: 1.433
C7-C8: 1.488
C8-C9: 1.463
C9-O10: 1.432
C7-C5: 1.462
O10-C8: 1.427

angle: value (degrees)
O1-C2-O3: 122.7
O1-C2-C4: 125.7
O3-C2-C4: 111.5
C2-C4-C5: 111.9
C4-C5-O6: 115.8
C4-C5-C7: 124.1
O6-C5-C7: 59.4
C5-O6-C7: 61.4
O6-C7-C8: 117.8
O6-C7-C5: 59.2
C8-C7-C5: 125.1
C7-C8-C9: 120.3
C7-C8-O10: 119.0
C9-C8-O10: 59.4

**O=C(O)C[C@@H]1O[C@H]1[C@H]1CO1**

bond: length (Å)
O1=C2: 1.202
C2-O3: 1.348
C2-C4: 1.504
C4-C5: 1.498
C5-O6: 1.433
O6-C7: 1.428
C7-C8: 1.490
C8-C9: 1.462
C9-O10: 1.432
C7-C5: 1.458
O10-C8: 1.421

angle: value (degrees)
O1-C2-O3: 122.9
O1-C2-C4: 125.6
O3-C2-C4: 111.5
C2-C4-C5: 111.7
C4-C5-O6: 115.4
C4-C5-C7: 121.4
O6-C5-C7: 59.2
C5-O6-C7: 61.3
O6-C7-C8: 116.2
O6-C7-C5: 59.5
C8-C7-C5: 120.9
C7-C8-C9: 120.7
C7-C8-O10: 116.0
C9-C8-O10: 59.6

**O=C(O)C[C@@H]1O[C@@H]1Cc1ccccc1**

bond: length (Å)
O1=C2: 1.204
C2-O3: 1.346
C2-C4: 1.502
C4-C5: 1.500
C5-O6: 1.429
O6-C7: 1.433
C7-C8: 1.504
C8-C9: 1.509
C9:C10: 1.394
C10:C11: 1.391
C11:C12: 1.390
C12:C13: 1.391
C13:C14: 1.391
C7-C5: 1.466
C14:C9: 1.396

angle: value (degrees)
O1-C2-O3: 122.8
O1-C2-C4: 125.7
O3-C2-C4: 111.6
C2-C4-C5: 112.2
C4-C5-O6: 115.2
C4-C5-C7: 124.3
O6-C5-C7: 59.3
C5-O6-C7: 61.6
O6-C7-C8: 116.6
O6-C7-C5: 59.0
C8-C7-C5: 125.2
C7-C8-C9: 112.6
C8-C9-C10: 120.2
C8-C9-C14: 121.0

**O=C(O)C[C@@H]1O[C@@H]1Cl**

bond: length (Å)
O1=C2: 1.203
C2-O3: 1.345
C2-C4: 1.503
C4-C5: 1.497
C5-O6: 1.444
O6-C7: 1.398
C7-Cl8: 1.753
C7-C5: 1.457

angle: value (degrees)
O1-C2-O3: 123.1
O1-C2-C4: 125.3
O3-C2-C4: 111.6
C2-C4-C5: 110.7
C4-C5-O6: 115.9
C4-C5-C7: 122.1
O6-C5-C7: 57.6
C5-O6-C7: 61.6
O6-C7-Cl8: 117.1
O6-C7-C5: 60.7
Cl8-C7-C5: 121.1